Calculated heats of reaction (isolated molecules, 298.15 K, from a machine-learned potential, ±0.6 kcal/mol)

{"reaction": "CC(C)C1NC1C#N + chlorine (ClCl) = CC(CCl)C1NC1C#N + hydrogen chloride (Cl)", "reaction_enthalpy_kcal_per_mol": -28.4, "delta_g_kcal_per_mol": -27.9, "log10_k": 20.4}